Enthalpies of isomers, computed (isolated molecules, 298.15 K):

C18H25NOS (±0.9 kcal/mol)

isomer: relative enthalpy (kcal/mol)
OCC/C=C/[C@]12CCCCC[C@H]1[C@H](/C=C/c1ccsn1)C2: 34.8
CC(=O)[C@H]1CCCC[C@H]2CSN(CCc3ccccc3)[C@@H]21: 0.7
c1cc2c(s1)[C@H](CC[C@H]1CC[C@]34CCO[C@H]3NC[C@H]14)CC2: 0.0

C15H21F3N2O3 (±0.3 kcal/mol)

C#CC1(N(C)[C@H]2CC[C@](/C=N\O)(OCO)[C@@H](C(F)(F)F)C2)CC1: 5.5
C#CC1(N(C)[C@H]2CC[C@](/C=N/O)(OCO)[C@@H](C(F)(F)F)C2)CC1: 1.6
C#CC1(N(C)[C@H]2CC[C@](/C=N/O)(OCO)[C@H](C(F)(F)F)C2)CC1: 0.9
C#CC1(N(C)[C@H]2CC[C@@](/C=N/O)(OCO)[C@H](C(F)(F)F)C2)CC1: 0.0

C5H6N8O2 (±0.2 kcal/mol)

O/N=C/[C@H](Nc1conn1)c1nnn[nH]1: 0.1
O/N=C\[C@H](Nc1conn1)c1nnn[nH]1: 0.0

C11H19N (±0.2 kcal/mol)

CC(C)(C)/N=C\C=C/C1CCC1: 8.3
CC(C)(C)/N=C\C=C\C1CCC1: 6.0
CC(C)(C)/N=C/C=C\C1CCC1: 3.4
CC(C)(C)/N=C/C=C/C1CCC1: 0.0

C10H13F3N4O5S2 (±0.3 kcal/mol)

CS(=O)(=O)[C@H]1CCCC[C@H](OC(F)(F)F)N1C(=O)Oc1nnns1: 1.4
CS(=O)(=O)[C@H]1CCCC[C@@H](OC(F)(F)F)N1C(=O)Oc1nnns1: 0.0

C20H30OS (±0.3 kcal/mol)

CCOc1ccccc1CCC[C@]12CCCC[C@@H]1CCCS2: 0.8
CCOc1ccccc1CCC[C@]12CCCC[C@H]1CCCS2: 0.0